# Conformers (calculated, gas phase, atoms numbered as in the SMILES, hydrogens last, machine-learned potential, ±0.004 eV)

## Cc1ccc([C@H](Br)CS(C)(=O)=O)cc1

| conformer | shape | relative energy (eV) |
| --- | --- | --- |
| 1 | C4-C5-C6-Br7 -124°; C5-C6-C8-S9 -68°; C6-C8-S9-C10 81° | 0.000 |
| 2 | C4-C5-C6-Br7 -108°; C5-C6-C8-S9 -158°; C6-C8-S9-C10 -82° | 0.077 |
| 3 | C4-C5-C6-Br7 -122°; C5-C6-C8-S9 -65°; C6-C8-S9-C10 -163° | 0.110 |
| 4 | C4-C5-C6-Br7 -110°; C5-C6-C8-S9 -60°; C6-C8-S9-C10 -50° | 0.158 |
| 5 | C4-C5-C6-Br7 67°; C5-C6-C8-S9 -80°; C6-C8-S9-C10 -76° | 0.160 |

## C1CCCC(CO[C@H]2CCc3nnsc32)CC1

| conformer | shape | relative energy (eV) |
| --- | --- | --- |
| 1 | C4-C5-C6-O7 172°; C5-C6-O7-C8 168°; C6-O7-C8-C9 172° | 0.000 |
| 2 | C4-C5-C6-O7 -65°; C5-C6-O7-C8 169°; C6-O7-C8-C9 169° | 0.010 |
| 3 | C4-C5-C6-O7 177°; C5-C6-O7-C8 175°; C6-O7-C8-C9 170° | 0.011 |
| 4 | C4-C5-C6-O7 -61°; C5-C6-O7-C8 -179°; C6-O7-C8-C9 171° | 0.014 |
| 5 | C4-C5-C6-O7 -168°; C5-C6-O7-C8 -177°; C6-O7-C8-C9 73° | 0.050 |

## F[C@]12CCCCCC[C@@H]1NC2

| conformer | shape | relative energy (eV) |
| --- | --- | --- |
| 1 | differs in other angles | 0.000 |
| 2 | differs in other angles | 0.065 |
| 3 | differs in other angles | 0.114 |

## C=C[C@H]1OCCC[C@H]1N

| conformer | shape | relative energy (eV) |
| --- | --- | --- |
| 1 | C1-C2-C3-O4 -3°; C7-C8-N9-H21 71°; C2 on C3 equatorial; N9 on C8 axial | 0.000 |
| 2 | C1-C2-C3-O4 132°; C7-C8-N9-H21 -167°; C2 on C3 equatorial; N9 on C8 axial | 0.041 |
| 3 | C1-C2-C3-O4 123°; C7-C8-N9-H21 66°; C2 on C3 equatorial; N9 on C8 axial | 0.066 |
| 4 | C1-C2-C3-O4 137°; C7-C8-N9-H21 -58°; C2 on C3 equatorial; N9 on C8 axial | 0.107 |
| 5 | C1-C2-C3-O4 22°; C7-C8-N9-H21 -55°; C2 on C3 axial; N9 on C8 equatorial | 0.121 |

## C=C[C@H]1OCCC[C@@H]1N

| conformer | shape | relative energy (eV) |
| --- | --- | --- |
| 1 | C1-C2-C3-O4 134°; C7-C8-N9-H21 57°; C2 on C3 equatorial; N9 on C8 equatorial | 0.000 |
| 2 | C1-C2-C3-O4 -7°; C7-C8-N9-H21 176°; C2 on C3 equatorial; N9 on C8 equatorial | 0.037 |
| 3 | C1-C2-C3-O4 -110°; C7-C8-N9-H21 55°; C2 on C3 equatorial; N9 on C8 equatorial | 0.086 |
| 4 | C1-C2-C3-O4 -143°; C7-C8-N9-H21 50°; C2 on C3 axial; N9 on C8 axial | 0.130 |
| 5 | C1-C2-C3-O4 18°; C7-C8-N9-H21 47°; C2 on C3 axial; N9 on C8 axial | 0.132 |

## CN(C)[C@H]1CO[C@H](C(=O)O)C1

| conformer | shape | relative energy (eV) |
| --- | --- | --- |
| 1 | C1-N2-C4-C5 171°; O6-C7-C8-O9 -177°; C7-C8-O10-H22 1°; hydrogen bond O10-H···O6 1.91 Å | 0.000 |
| 2 | C1-N2-C4-C5 -175°; O6-C7-C8-O9 -22°; C7-C8-O10-H22 177° | 0.005 |
| 3 | C1-N2-C4-C5 73°; O6-C7-C8-O9 -169°; C7-C8-O10-H22 -2°; hydrogen bond O10-H···O6 1.93 Å | 0.012 |
| 4 | C1-N2-C4-C5 55°; O6-C7-C8-O9 178°; C7-C8-O10-H22 3°; hydrogen bond O10-H···O6 1.91 Å | 0.020 |
| 5 | C1-N2-C4-C5 -176°; O6-C7-C8-O9 159°; C7-C8-O10-H22 -178° | 0.026 |